Tautomeric equilibria, computed (isolated molecules, 298.15 K, ±2 kJ/mol)

tautomer A: tautomer B; ΔH (A to B) (kJ/mol); ΔG (A to B) (kJ/mol); B at equilibrium (%)
- CC(=O)NCNC(=O)C(N)Cl: CC(O)=NCNC(O)=C(N)Cl; 174; 178; <1
- CC(=O)NCNC(=O)C(N)Cl: CC(=O)NCN=C(O)C(N)Cl; 49; 53; <1
- CC(=O)NCNC(=O)C(N)Cl: CC(O)=NCNC(=O)C(N)Cl; 58; 64; <1
- CC(=O)NCNC(=O)C(N)Cl: CC(O)=NCN=C(O)C(N)Cl; 115; 116; <1
- CC(=O)NCNC(=O)C(N)F: CC(O)=NCNC(=O)C(N)F; 64; 62; <1
- CC(=O)NCNC(=O)C(N)F: C=C(O)NCNC(O)=C(N)F; 228; 232; <1
- CC(=O)NCNC(=O)C(N)F: CC(O)=NCN=C(O)C(N)F; 110; 114; <1
- CC(=O)NCNC(=O)C(N)F: C=C(O)NCN=C(O)C(N)F; 165; 170; <1
- CC(=O)NCNC(=O)C(N)N: CC(O)=NCNC(O)=C(N)N; 164; 170; <1
- CC(=O)NCNC(=O)C(N)N: CC(=O)NCNC(O)=C(N)N; 105; 105; <1
- CC(=O)NCNC(=O)C(N)N: CC(O)=NCNC(=O)C(N)N; 45; 51; <1
- CC(=O)NCNC(=O)C(N)N: CC(=O)NCNC(O)C(=N)N; 63; 65; <1
- CC(=O)NCNC(=O)C(N)N(C)C: C=C(O)NCNC(=O)C(N)N(C)C; 105; 108; <1
- CC(=O)NCNC(=O)C(N)N(C)C: C=C(O)NCNC(O)=C(N)N(C)C; 218; 222; <1
- CC(=O)NCNC(=O)C(N)N(C)C: CC(O)=NCN=C(O)C(N)N(C)C; 108; 111; <1
- CC(=O)NCNC(=O)C(N)N(C)C: C=C(O)NCN=C(O)C(N)N(C)C; 168; 172; <1